# Conformers (calculated, isolated molecules, atoms numbered as in the SMILES, hydrogens last, ±0.4 kJ/mol)

## O=C(Nc1c(Cl)noc1C(F)F)c1c(F)cccc1C(F)(F)F

conformer	shape	ΔE (kJ/mol)
1	O1-C2-N3-C4 7°; C2-N3-C4-C5 142°; O8-C9-C10-F11 129°; O1-C2-C13-C14 -118°; C18-C19-C20-F21 -21°	0.00
2	O1-C2-N3-C4 -2°; C2-N3-C4-C5 -146°; O8-C9-C10-F11 -11°; O1-C2-C13-C14 64°; C18-C19-C20-F21 -18°	0.10
3	O1-C2-N3-C4 7°; C2-N3-C4-C5 154°; O8-C9-C10-F11 80°; O1-C2-C13-C14 67°; C18-C19-C20-F21 -18°	1.52
4	O1-C2-N3-C4 11°; C2-N3-C4-C5 133°; O8-C9-C10-F11 -88°; O1-C2-C13-C14 -118°; C18-C19-C20-F21 100°	10.90
5	O1-C2-N3-C4 5°; C2-N3-C4-C5 138°; O8-C9-C10-F11 -89°; O1-C2-C13-C14 -63°; C18-C19-C20-F21 18°	11.31

## O=C(Nc1c(O)nsc1OC(F)(F)F)[C@H](O)CSC1NCCN1

conformer	shape	ΔE (kJ/mol)
1	O1-C2-N3-C4 -2°; C2-N3-C4-C5 26°; C4-C5-O6-H25 -21°; S8-C9-O10-C11 -86°; C9-O10-C11-F12 -61°; hydrogen bond N3-H···N20 1.95 Å; hydrogen bond O6-H···O1 1.67 Å; hydrogen bond O16-H···O1 2.01 Å	0.00
2	O1-C2-N3-C4 -18°; C2-N3-C4-C5 13°; C4-C5-O6-H25 -5°; S8-C9-O10-C11 -54°; C9-O10-C11-F12 64°; hydrogen bond N3-H···O16 2.07 Å; hydrogen bond O6-H···O1 1.63 Å	6.73
3	O1-C2-N3-C4 0°; C2-N3-C4-C5 -1°; C4-C5-O6-H25 2°; S8-C9-O10-C11 -57°; C9-O10-C11-F12 -57°; hydrogen bond N3-H···O16 2.00 Å; hydrogen bond O6-H···O1 1.64 Å	9.69
4	O1-C2-N3-C4 3°; C2-N3-C4-C5 -17°; C4-C5-O6-H25 14°; S8-C9-O10-C11 -81°; C9-O10-C11-F12 -178°; hydrogen bond N3-H···O16 2.06 Å; hydrogen bond O6-H···O1 1.65 Å	16.24
5	O1-C2-N3-C4 -4°; C2-N3-C4-C5 -129°; C4-C5-O6-H25 180°; S8-C9-O10-C11 48°; C9-O10-C11-F12 176°; hydrogen bond O16-H···N20 1.83 Å	17.07

## O=C(Nc1c(OC(F)(F)F)cncc1[N+](=O)[O-])c1ccncc1

conformer	shape	ΔE (kJ/mol)
1	O1-C2-N3-C4 1°; C2-N3-C4-C5 -53°; C4-C5-O6-C7 145°; C5-O6-C7-F8 -161°; C13-C14-N15-O16 24°; hydrogen bond N3-H···O17 1.95 Å	0.00
2	O1-C2-N3-C4 0°; C2-N3-C4-C5 -54°; C4-C5-O6-C7 -99°; C5-O6-C7-F8 174°; C13-C14-N15-O16 22°; hydrogen bond N3-H···O17 1.95 Å	0.03
3	O1-C2-N3-C4 -4°; C2-N3-C4-C5 -135°; C4-C5-O6-C7 102°; C5-O6-C7-F8 -57°; C13-C14-N15-O16 -138°	2.99
4	O1-C2-N3-C4 3°; C2-N3-C4-C5 136°; C4-C5-O6-C7 178°; C5-O6-C7-F8 -179°; C13-C14-N15-O16 138°	6.84

## O=C(Nc1c[nH]c(CCO)n1)c1ccc2ccccc2c1

conformer	shape	ΔE (kJ/mol)
1	O1-C2-N3-C4 0°; C2-N3-C4-C5 -2°; N6-C7-C8-C9 155°; C7-C8-C9-O10 65°; C8-C9-O10-H29 -58°; hydrogen bond O10-H···N11 2.04 Å	0.00
2	O1-C2-N3-C4 0°; C2-N3-C4-C5 2°; N6-C7-C8-C9 -149°; C7-C8-C9-O10 -65°; C8-C9-O10-H29 56°; hydrogen bond O10-H···N11 2.03 Å	0.85
3	O1-C2-N3-C4 -1°; C2-N3-C4-C5 5°; N6-C7-C8-C9 -35°; C7-C8-C9-O10 63°; C8-C9-O10-H29 72°; hydrogen bond N6-H···O10 2.16 Å	4.67
4	O1-C2-N3-C4 0°; C2-N3-C4-C5 -3°; N6-C7-C8-C9 35°; C7-C8-C9-O10 -63°; C8-C9-O10-H29 -73°; hydrogen bond N6-H···O10 2.16 Å	5.28

## O=C(Nc1c[nH]c(F)c1)N[C@H]1CNc2ccncc2C1

conformer	shape	ΔE (kJ/mol)
1	O1-C2-N3-C4 2°; C2-N3-C4-C5 -3°; O1-C2-N10-C11 7°; C2-N10-C11-C12 70°	0.00
2	O1-C2-N3-C4 -1°; C2-N3-C4-C5 4°; O1-C2-N10-C11 -11°; C2-N10-C11-C12 161°	3.83
3	O1-C2-N3-C4 -2°; C2-N3-C4-C5 1°; O1-C2-N10-C11 -157°; C2-N10-C11-C12 64°	5.20
4	O1-C2-N3-C4 1°; C2-N3-C4-C5 -2°; O1-C2-N10-C11 153°; C2-N10-C11-C12 174°	8.78

## O=C(Nc1c[nH]c(OC(F)(F)F)c1)c1cnncc1B(O)O

conformer	shape	ΔE (kJ/mol)
1	O1-C2-N3-C4 0°; C2-N3-C4-C5 3°; N6-C7-O8-C9 169°; C7-O8-C9-F10 -178°; O1-C2-C14-C15 -139°; hydrogen bond O22-H···O1 1.72 Å	0.00
2	O1-C2-N3-C4 -1°; C2-N3-C4-C5 1°; N6-C7-O8-C9 -102°; C7-O8-C9-F10 58°; O1-C2-C14-C15 -134°; hydrogen bond O22-H···O1 1.78 Å	14.76
3	O1-C2-N3-C4 0°; C2-N3-C4-C5 -3°; N6-C7-O8-C9 97°; C7-O8-C9-F10 -59°; O1-C2-C14-C15 170°	26.26
4	O1-C2-N3-C4 -158°; C2-N3-C4-C5 48°; N6-C7-O8-C9 105°; C7-O8-C9-F10 -57°; O1-C2-C14-C15 -137°	27.74
5	O1-C2-N3-C4 -6°; C2-N3-C4-C5 3°; N6-C7-O8-C9 174°; C7-O8-C9-F10 -59°; O1-C2-C14-C15 -55°	39.53